# Acidities, computed (gas phase, 298.15 K, from a machine-learned potential, ±0.6 kcal/mol)

## C=CCOC(=O)COP(=O)(OC)OC

ion formed,atom,deprotonation enthalpy (kcal/mol)
C=CCOC(=O)[CH-]OP(=O)(OC)OC,C,358.4

## CC(=O)NC1CCNC(N=Cc2nnc[nH]2)C1

ion formed,atom,deprotonation enthalpy (kcal/mol)
CC(=O)NC1CCNC(N=Cc2nnc[n-]2)C1,N,321.4
CC(=O)[N-]C1CCNC(N=Cc2nnc[nH]2)C1,N,341.8
CC(=O)NC1CC[N-]C(N=Cc2nnc[nH]2)C1,N,370.8

## Clc1ccc2nc[nH]c2c1

ion formed,atom,deprotonation enthalpy (kcal/mol)
Clc1ccc2nc[n-]c2c1,N,334.8

## CC(=O)OC(CCl)c1ccc([N+](=O)[O-])cc1

ion formed,atom,deprotonation enthalpy (kcal/mol)
[CH2-]C(=O)OC(CCl)c1ccc([N+](=O)[O-])cc1,C,355.5